# Conformers of CSc1cnc(NC[C@H]2CCC[C@H]3CCO[C@@H]32)cn1 (computed, gas phase, atoms numbered as in the SMILES, hydrogens last, from a machine-learned potential, ±0.004 eV)

| conformer | shape | relative energy (eV) |
| --- | --- | --- |
| 1 | C1-S2-C3-C4 179°; N5-C6-N7-C8 15°; C6-N7-C8-C9 -179°; N7-C8-C9-C10 174°; C8 on C9 equatorial; C14 on C13 equatorial; O16 on C17 equatorial; hydrogen bond N7-H···O16 2.04 Å | 0.000 |
| 2 | C1-S2-C3-C4 -179°; N5-C6-N7-C8 -165°; C6-N7-C8-C9 178°; N7-C8-C9-C10 173°; C8 on C9 equatorial; C14 on C13 equatorial; O16 on C17 equatorial; hydrogen bond N7-H···O16 2.06 Å | 0.036 |
| 3 | C1-S2-C3-C4 178°; N5-C6-N7-C8 174°; C6-N7-C8-C9 -87°; N7-C8-C9-C10 -53°; C8 on C9 equatorial; C14 on C13 equatorial; O16 on C17 equatorial | 0.077 |
| 4 | C1-S2-C3-C4 -176°; N5-C6-N7-C8 -9°; C6-N7-C8-C9 -93°; N7-C8-C9-C10 64°; C8 on C9 equatorial; C14 on C13 equatorial; O16 on C17 equatorial | 0.122 |